Electron affinities of radicals (calculated, gas phase, 298.15 K, from a machine-learned potential, ±2 kJ/mol)

| radical | anion | electron affinity (kJ/mol) |
| --- | --- | --- |
| [CH2]C(=O)NC1NCCO1 | [CH2-]C(=O)NC1NCCO1 | 186 |
| CC(=O)[N]C1NCCO1 | CC(=O)[N-]C1NCCO1 | 285 |
| CC(=O)NC1[N]CCO1 | CC(=O)NC1[N-]CCO1 | 181 |
| O=C[C]1CCCCCC1 | O=C[C-]1CCCCCC1 | 150 |